Reaction enthalpies from bond strengths (computed, gas phase, 298.15 K, bond dissociation enthalpies in kcal/mol, machine-learned potential, ±0.5 kcal/mol)

CC(=O)CC=NOC(C)=O + hydrogen bromide, Br -> CC(=O)Br + CC(=O)CC=NO: ΔH 6.7 kcal/mol
  broken: C-O in CC(=O)CC=NOC(C)=O 73.5, Br-H in hydrogen bromide, Br 87.2
  formed: C-Br in CC(=O)Br 69.3, O-H in CC(=O)CC=NO 84.7